# Calculated reaction enthalpies from bond strengths (isolated molecules, 298.15 K, bond dissociation enthalpies in kcal/mol, from a machine-learned potential, ±0.5 kcal/mol)

COC(=O)C(N)[N+](=O)[O-] + chlorine (ClCl) → NC(C(=O)OCCl)[N+](=O)[O-] + hydrogen chloride (Cl); broken C-H in COC(=O)C(N)[N+](=O)[O-] 100.5, Cl-Cl in chlorine (ClCl) 57.8; formed C-Cl in NC(C(=O)OCCl)[N+](=O)[O-] 81.8, H-Cl in hydrogen chloride (Cl) 103.0; ΔH 158.3 - 184.8 = -26.5 kcal/mol